Calculated proton affinities (gas phase, 298.15 K, ±0.5 kcal/mol)

**CC(=O)CCC(C)Cl**

ion formed: atom | proton affinity (kcal/mol)
- CC(=[OH+])CCC(C)Cl: O | 202.7

**CC(=O)CCC(Cl)C(F)(F)F**

- CC(=[OH+])CCC(Cl)C(F)(F)F: O | 193.3

**CC(=O)CCC(Cl)CC(=O)O**

- CC(=[OH+])CCC(Cl)CC(=O)O: O | 210.9
- CC(=O)CCC(Cl)CC(O)=[OH+]: O | 207.7